**Geometry, computed (gas phase, Å, at the energy minimum)**

47
C14H25N5O2S
C -0.105 0.287 -0.113
H -1.307 -0.445 -2.328
O -0.282 -1.741 -3.557
C -0.505 3.483 -0.187
C 0.660 2.772 -2.104
C -0.142 0.779 2.361
H 0.713 -1.930 -1.277
H 2.746 0.415 -2.821
C 1.911 1.092 -2.770
N 1.638 0.494 3.904
H -1.784 -3.096 1.734
S -0.011 -4.210 0.566
H 0.176 -0.912 -3.760
C -0.691 -0.642 2.541
H -1.589 1.389 0.946
H -1.823 -3.557 -0.832
H -0.397 -1.009 3.527
N 1.862 2.138 -1.907
H -1.435 3.051 -0.562
H -0.697 4.458 0.253
C -0.715 -1.095 0.086
H -0.403 -4.045 -1.755
C -0.236 -1.611 1.448
H 0.985 0.185 -0.127
H -1.785 -0.597 2.542
C -0.736 -3.456 -0.901
C -1.057 -1.504 -2.400
N 1.298 0.905 2.578
H -1.811 -1.003 0.138
H 2.514 2.374 -1.182
C -0.495 1.290 0.963
H -0.604 1.429 3.107
O 0.308 3.830 -1.351
N 0.830 1.028 -3.513
H 2.481 0.986 4.164
H 0.861 -1.635 1.422
H -0.351 -3.345 2.734
H -0.378 0.701 -1.081
H 1.795 0.345 1.894
C -0.367 -1.991 -1.111
H -0.917 2.290 -3.563
H 1.837 -0.500 3.945
C 0.038 2.087 -3.112
N 0.124 2.587 0.708
H 0.539 2.999 1.526
H -2.000 -2.045 -2.521
C -0.692 -3.030 1.747

Structure: NN[C@@H]1C[C@H]2CSC[C@@H](CO)[C@@H]2C[C@@H]1NCOc1cnc[nH]1

22
C8H11NO2
C 1.142 -0.395 0.385
O -1.309 -0.155 0.208
C 3.622 0.015 0.968
C -2.071 -0.169 -1.866
H 4.463 -0.494 1.411
C 2.241 -0.379 1.407
N -1.002 -0.258 -1.164
H 3.755 0.294 -0.067
C 2.811 0.937 1.840
H -4.273 0.013 -3.343
H 3.101 1.047 2.873
H 2.404 1.828 1.385
H -5.465 0.230 -1.948
H -1.889 -0.245 -2.932
H 1.277 0.400 -0.348
H 1.135 -1.321 -0.192
H -3.605 0.094 -0.341
C -4.446 0.091 -2.278
C -0.210 -0.235 1.031
O -0.417 -0.176 2.207
C -3.436 0.017 -1.404
H 2.171 -1.139 2.171

Structure: C=C/C=N\OC(=O)CC1CC1

25
C10H11NO2Si
H -0.409 1.956 1.729
C -2.190 -1.124 -3.365
H 2.779 -0.603 -1.095
O 2.210 1.610 0.955
H 0.105 -1.423 2.937
C 2.410 0.446 0.703
N -2.468 -1.548 -4.407
H -0.575 0.937 -2.869
C -2.374 -1.181 -0.922
C -1.161 0.414 0.441
H 4.043 -0.778 0.111
H -2.444 -1.126 1.213
H 0.034 1.828 -0.643
H -3.048 -2.020 -1.006
O 1.765 -0.539 1.354
C -2.030 -0.673 0.322
H 1.284 0.569 3.643
H -1.589 0.885 2.489
C 3.351 -0.069 -0.339
C -0.640 0.985 -0.723
C -0.749 0.924 1.791
C -0.976 0.487 -1.973
C -1.843 -0.602 -2.076
H 3.890 0.757 -0.789
Si 0.627 -0.113 2.518

Structure: CC(=O)O[SiH2]Cc1ccc(C#N)cc1